**Conformers of COCCc1cccc(C(C)=O)c1 (computed, isolated molecules, atoms numbered as in the SMILES, hydrogens last, ±0.1 kcal/mol)**

conformer: shape | energy above the lowest (kcal/mol)
- 1: C1-O2-C3-C4 -176°; O2-C3-C4-C5 69°; C3-C4-C5-C6 104°; C8-C9-C10-C11 -179° | 0.00
- 2: C1-O2-C3-C4 176°; O2-C3-C4-C5 -68°; C3-C4-C5-C6 78°; C8-C9-C10-C11 1° | 0.00
- 3: C1-O2-C3-C4 -179°; O2-C3-C4-C5 -180°; C3-C4-C5-C6 93°; C8-C9-C10-C11 3° | 0.18
- 4: C1-O2-C3-C4 180°; O2-C3-C4-C5 180°; C3-C4-C5-C6 86°; C8-C9-C10-C11 178° | 0.28
- 5: C1-O2-C3-C4 177°; O2-C3-C4-C5 -67°; C3-C4-C5-C6 79°; C8-C9-C10-C11 178° | 0.34